**Conformers (calculated, isolated molecules, atoms numbered as in the SMILES, hydrogens last, ±0.1 kcal/mol)**

COc1cnc(SCS(=O)(=O)Nc2cc3ccccc3s2)[nH]1

{"conformer": "1", "shape": "C1-O2-C3-C4 -1°; N5-C6-S7-C8 120°; C6-S7-C8-S9 91°; S7-C8-S9-O10 -54°; C8-S9-N12-C13 57°; hydrogen bond N22-H···O10 1.99 Å", "relative_energy_kcal_per_mol": 0.00}
{"conformer": "2", "shape": "C1-O2-C3-C4 -2°; N5-C6-S7-C8 76°; C6-S7-C8-S9 -79°; S7-C8-S9-O10 -36°; C8-S9-N12-C13 69°; hydrogen bond N12-H···N5 2.04 Å", "relative_energy_kcal_per_mol": 0.17}
{"conformer": "3", "shape": "C1-O2-C3-C4 1°; N5-C6-S7-C8 -120°; C6-S7-C8-S9 -91°; S7-C8-S9-O10 55°; C8-S9-N12-C13 -54°; hydrogen bond N22-H···O10 1.99 Å", "relative_energy_kcal_per_mol": 0.78}

COc1cnc2c(N)c(S(C)(=O)=O)ccc2c1

{"conformer": "1", "shape": "C1-O2-C3-C4 -179°; C6-C7-N8-H22 12°; C7-C9-S10-C11 -75°; hydrogen bond N8-H···O12 2.06 Å", "relative_energy_kcal_per_mol": 0.00}
{"conformer": "2", "shape": "C1-O2-C3-C4 3°; C6-C7-N8-H22 -12°; C7-C9-S10-C11 76°; hydrogen bond N8-H···O13 2.05 Å", "relative_energy_kcal_per_mol": 1.79}